# Conformers, calculated (gas phase, atoms numbered as in the SMILES, hydrogens last, from a machine-learned potential, ±0.4 kJ/mol)

## c1cc2c(nn1)[C@H]1N[C@@H](/N=N/c3cc4nncnc4nn3)OC[C@H]21

conformer: shape, relative energy (kJ/mol)
1: N8-C9-N10-N11 -111°; N10-N11-C12-C13 -32°, 0.0
2: N8-C9-N10-N11 -110°; N10-N11-C12-C13 25°, 1.6
3: N8-C9-N10-N11 -115°; N10-N11-C12-C13 -146°, 1.8
4: N8-C9-N10-N11 -123°; N10-N11-C12-C13 -27°; C4 on C7 equatorial; N10 on C9 equatorial; C3 on C24 equatorial, 3.3
5: N8-C9-N10-N11 -71°; N10-N11-C12-C13 9°; C4 on C7 equatorial; N10 on C9 equatorial; C3 on C24 equatorial, 8.2

## c1cc2c(nn1)C[C@H]1NCN[C@@H]21

1: differs in other angles, 0.0
2: differs in other angles, 4.2
3: differs in other angles, 7.0
4: differs in other angles, 22.5

## c1cc2c(nn1)CCCC2

1: differs in other angles, 0.0
2: differs in other angles, 11.2

## c1cc2c(nn1)CCCCC2

1: differs in other angles, 0.0
2: differs in other angles, 13.3
3: differs in other angles, 13.5

## c1cc2c(nn1)CCCCCC2

1: differs in other angles, 0.0
2: differs in other angles, 17.3
3: differs in other angles, 22.3
4: differs in other angles, 23.6

## c1cc2c(nn1)CCCCN2

1: differs in other angles, 0.0
2: differs in other angles, 4.6
3: differs in other angles, 7.5